Conformers, computed (isolated molecules, atoms numbered as in the SMILES, hydrogens last, from a machine-learned potential, ±0.4 kJ/mol)

**CS(=O)(=O)c1cnnc(C#COC(F)(F)F)c1C(=O)O**

conformer	shape	ΔE (kJ/mol)
1	C1-S2-C5-C6 -101°; C11-O12-C13-F14 -178°; C9-C17-C18-O19 108°; C17-C18-O20-H25 -180°	0.0
2	C1-S2-C5-C6 -102°; C11-O12-C13-F14 179°; C9-C17-C18-O19 108°; C17-C18-O20-H25 -180°	0.0
3	C1-S2-C5-C6 102°; C11-O12-C13-F14 -180°; C9-C17-C18-O19 -107°; C17-C18-O20-H25 179°	1.1
4	C1-S2-C5-C6 -102°; C11-O12-C13-F14 -61°; C9-C17-C18-O19 109°; C17-C18-O20-H25 -179°	1.2
5	C1-S2-C5-C6 -95°; C11-O12-C13-F14 -59°; C9-C17-C18-O19 -64°; C17-C18-O20-H25 179°	6.0

**C#CCC(C)(C)CN**

conformer	shape	ΔE (kJ/mol)
1	C2-C3-C4-C5 -175°; C3-C4-C7-N8 -52°; C4-C7-N8-H20 84°	0.0
2	C2-C3-C4-C5 63°; C3-C4-C7-N8 62°; C4-C7-N8-H20 77°	1.8
3	C2-C3-C4-C5 61°; C3-C4-C7-N8 -180°; C4-C7-N8-H20 -60°	4.3
4	C2-C3-C4-C5 -61°; C3-C4-C7-N8 -178°; C4-C7-N8-H20 -166°	4.8
5	C2-C3-C4-C5 -60°; C3-C4-C7-N8 62°; C4-C7-N8-H20 58°	4.9

**C#CN(N)[C@]12C[C@H]1CC[C@H](OC)CS2**

conformer	shape	ΔE (kJ/mol)
1	C2-N3-N4-H16 -66°; C2-N3-C5-C6 142°; C9-C10-O11-C12 154°	0.0
2	C2-N3-N4-H16 150°; C2-N3-C5-C6 66°; C9-C10-O11-C12 157°	8.8
3	C2-N3-N4-H16 -95°; C2-N3-C5-C6 66°; C9-C10-O11-C12 77°	9.7
4	C2-N3-N4-H16 -84°; C2-N3-C5-C6 -67°; C9-C10-O11-C12 153°	11.4
5	C2-N3-N4-H16 -83°; C2-N3-C5-C6 -66°; C9-C10-O11-C12 82°	12.3

**C#CN(N)[C@]12C[C@@H]1CC[C@@H](OC)CS2**

conformer	shape	ΔE (kJ/mol)
1	C2-N3-N4-H16 -48°; C2-N3-C5-C6 -69°; C9-C10-O11-C12 -150°	0.0
2	C2-N3-N4-H16 67°; C2-N3-C5-C6 -70°; C9-C10-O11-C12 -86°	2.6
3	C2-N3-N4-H16 -44°; C2-N3-C5-C6 -67°; C9-C10-O11-C12 -168°	4.0
4	C2-N3-N4-H16 -46°; C2-N3-C5-C6 -66°; C9-C10-O11-C12 -63°	6.1
5	C2-N3-N4-H16 -156°; C2-N3-C5-C6 141°; C9-C10-O11-C12 -151°	8.6

**COC(=O)[C@H]1CN[C@H](F)[C@@](O)(CSC2CNC2)[C@@H]1/C=N/O**

conformer	shape	ΔE (kJ/mol)
1	C1-O2-C3-O4 -4°; O2-C3-C5-C6 149°; C8-C10-O11-H30 -20°; C8-C10-C12-S13 -64°; C10-C12-S13-C14 -79°	0.0
2	C1-O2-C3-O4 -5°; O2-C3-C5-C6 143°; C8-C10-O11-H30 -29°; C8-C10-C12-S13 -165°; C10-C12-S13-C14 83°; C3 on C5 equatorial; F9 on C8 equatorial; O11 on C10 axial; C12 on C10 equatorial; C19 on C18 equatorial; hydrogen bond O11-H···N7 2.17 Å	6.0
3	C1-O2-C3-O4 3°; O2-C3-C5-C6 -89°; C8-C10-O11-H30 -48°; C8-C10-C12-S13 174°; C10-C12-S13-C14 74°	8.5
4	C1-O2-C3-O4 -1°; O2-C3-C5-C6 -180°; C8-C10-O11-H30 -47°; C8-C10-C12-S13 -60°; C10-C12-S13-C14 -77°; C3 on C5 axial; F9 on C8 axial; O11 on C10 equatorial; C12 on C10 axial; C19 on C18 axial	10.9
5	C1-O2-C3-O4 0°; O2-C3-C5-C6 4°; C8-C10-O11-H30 -51°; C8-C10-C12-S13 -60°; C10-C12-S13-C14 -82°; C3 on C5 axial; F9 on C8 axial; O11 on C10 equatorial; C12 on C10 axial; C19 on C18 axial	18.8

**COC(=O)[C@H]1CN[C@H](F)[C@@](O)(CSC2CNC2)[C@@H]1/C=N\O**

conformer	shape	ΔE (kJ/mol)
1	C1-O2-C3-O4 0°; O2-C3-C5-C6 108°; C8-C10-O11-H30 69°; C8-C10-C12-S13 -74°; C10-C12-S13-C14 89°	0.0
2	C1-O2-C3-O4 -1°; O2-C3-C5-C6 -176°; C8-C10-O11-H30 75°; C8-C10-C12-S13 -64°; C10-C12-S13-C14 -148°; C3 on C5 axial; F9 on C8 axial; O11 on C10 equatorial; C12 on C10 axial; C19 on C18 axial	0.4
3	C1-O2-C3-O4 -6°; O2-C3-C5-C6 155°; C8-C10-O11-H30 -32°; C8-C10-C12-S13 170°; C10-C12-S13-C14 71°	2.3
4	C1-O2-C3-O4 3°; O2-C3-C5-C6 -55°; C8-C10-O11-H30 60°; C8-C10-C12-S13 -59°; C10-C12-S13-C14 -161°	6.6